## Conformers, computed (gas phase, atoms numbered as in the SMILES, hydrogens last, ±0.4 kJ/mol)

### C=CC[C@](O)(CN(C)C)OC

conformer: shape | energy above the lowest (kJ/mol)
1: C1-C2-C3-C4 121°; C2-C3-C4-O5 57°; C3-C4-O5-H17 -153°; C3-C4-C6-N7 160°; C4-C6-N7-C8 89°; hydrogen bond O5-H···N7 2.01 Å | 0.0
2: C1-C2-C3-C4 -135°; C2-C3-C4-O5 -51°; C3-C4-O5-H17 -154°; C3-C4-C6-N7 162°; C4-C6-N7-C8 91°; hydrogen bond O5-H···N7 2.03 Å | 9.3
3: C1-C2-C3-C4 -114°; C2-C3-C4-O5 -175°; C3-C4-O5-H17 -177°; C3-C4-C6-N7 48°; C4-C6-N7-C8 -159° | 13.9
4: C1-C2-C3-C4 -120°; C2-C3-C4-O5 -174°; C3-C4-O5-H17 -128°; C3-C4-C6-N7 105°; C4-C6-N7-C8 155°; hydrogen bond O5-H···N7 1.93 Å | 14.4
5: C1-C2-C3-C4 123°; C2-C3-C4-O5 -178°; C3-C4-O5-H17 -178°; C3-C4-C6-N7 42°; C4-C6-N7-C8 73° | 15.3

### COC(=O)[C@H]1CCC[C@H]1Br

1: C1-O2-C3-O4 -3°; O2-C3-C5-C6 -177° | 0.0
2: C1-O2-C3-O4 2°; O2-C3-C5-C6 5° | 4.2
3: C1-O2-C3-O4 -3°; O2-C3-C5-C6 140° | 4.8
4: C1-O2-C3-O4 4°; O2-C3-C5-C6 -52° | 10.0

### COC(=O)[C@H]1CCC[C@@H]1Br

1: C1-O2-C3-O4 0°; O2-C3-C5-C6 77° | 0.0
2: C1-O2-C3-O4 0°; O2-C3-C5-C6 73° | 1.3
3: C1-O2-C3-O4 1°; O2-C3-C5-C6 125° | 2.5
4: C1-O2-C3-O4 -2°; O2-C3-C5-C6 165° | 5.3
5: C1-O2-C3-O4 -1°; O2-C3-C5-C6 -83° | 5.5